**Proton affinities of CNCC(C)(CN(C)C)c1cc(F)nnn1 (computed, gas phase, 298.15 K, from a machine-learned potential, ±3 kJ/mol)**

ion formed	atom	proton affinity (kJ/mol)
C[NH2+]CC(C)(CN(C)C)c1cc(F)nnn1	N	1006.5
CNCC(C)(C[NH+](C)C)c1cc(F)nnn1	N	978.5
CNCC(C)(CN(C)C)c1cc(F)n[nH+]n1	N	909.8
CNCC(C)(CN(C)C)c1cc(F)[nH+]nn1	N	882.9